# Dissociation curves, computed (gas phase, molecules kept rigid in the shapes that they have in contact, zero with the same shapes far apart, from a machine-learned potential, ±0.004 eV)

## CC#[N+][O-] and CCO, O···H

{"distance_angstrom": 1.60, "energy_ev": -0.095}
{"distance_angstrom": 1.80, "energy_ev": -0.233}
{"distance_angstrom": 2.00, "energy_ev": -0.263}
{"distance_angstrom": 2.20, "energy_ev": -0.248}
{"distance_angstrom": 2.40, "energy_ev": -0.217}
{"distance_angstrom": 2.70, "energy_ev": -0.168}
{"distance_angstrom": 3.00, "energy_ev": -0.128}
{"distance_angstrom": 3.50, "energy_ev": -0.082}
{"distance_angstrom": 4.00, "energy_ev": -0.054}
{"distance_angstrom": 5.00, "energy_ev": -0.027}
{"distance_angstrom": 6.00, "energy_ev": -0.015}
{"distance_angstrom": 8.00, "energy_ev": -0.006}

## C1=CCC=CC1 and CNC(C)=O, C···C

{"distance_angstrom": 2.91, "energy_ev": -0.099}
{"distance_angstrom": 3.11, "energy_ev": -0.190}
{"distance_angstrom": 3.31, "energy_ev": -0.211}
{"distance_angstrom": 3.51, "energy_ev": -0.199}
{"distance_angstrom": 3.71, "energy_ev": -0.173}
{"distance_angstrom": 4.01, "energy_ev": -0.132}
{"distance_angstrom": 4.31, "energy_ev": -0.098}
{"distance_angstrom": 4.81, "energy_ev": -0.058}
{"distance_angstrom": 5.31, "energy_ev": -0.034}
{"distance_angstrom": 6.31, "energy_ev": -0.014}
{"distance_angstrom": 7.31, "energy_ev": -0.007}
{"distance_angstrom": 9.31, "energy_ev": -0.002}

## C[C@@](O)(Br)C#N and Cl, H···Cl

{"distance_angstrom": 2.04, "energy_ev": -0.141}
{"distance_angstrom": 2.24, "energy_ev": -0.231}
{"distance_angstrom": 2.44, "energy_ev": -0.251}
{"distance_angstrom": 2.64, "energy_ev": -0.239}
{"distance_angstrom": 2.84, "energy_ev": -0.214}
{"distance_angstrom": 3.14, "energy_ev": -0.172}
{"distance_angstrom": 3.44, "energy_ev": -0.134}
{"distance_angstrom": 3.94, "energy_ev": -0.087}
{"distance_angstrom": 4.44, "energy_ev": -0.056}
{"distance_angstrom": 5.44, "energy_ev": -0.026}
{"distance_angstrom": 6.44, "energy_ev": -0.013}
{"distance_angstrom": 8.44, "energy_ev": -0.005}

## C=CN(C)C[SiH3] and O, N···H

{"distance_angstrom": 1.56, "energy_ev": -0.073}
{"distance_angstrom": 1.76, "energy_ev": -0.238}
{"distance_angstrom": 1.96, "energy_ev": -0.273}
{"distance_angstrom": 2.16, "energy_ev": -0.255}
{"distance_angstrom": 2.36, "energy_ev": -0.218}
{"distance_angstrom": 2.66, "energy_ev": -0.162}
{"distance_angstrom": 2.96, "energy_ev": -0.116}
{"distance_angstrom": 3.46, "energy_ev": -0.067}
{"distance_angstrom": 3.96, "energy_ev": -0.040}
{"distance_angstrom": 4.96, "energy_ev": -0.017}
{"distance_angstrom": 5.96, "energy_ev": -0.009}
{"distance_angstrom": 7.96, "energy_ev": -0.003}

## CNC(C)=O and ClCl, O···Cl

{"distance_angstrom": 2.28, "energy_ev": -0.071}
{"distance_angstrom": 2.48, "energy_ev": -0.179}
{"distance_angstrom": 2.68, "energy_ev": -0.203}
{"distance_angstrom": 2.88, "energy_ev": -0.190}
{"distance_angstrom": 3.08, "energy_ev": -0.165}
{"distance_angstrom": 3.38, "energy_ev": -0.124}
{"distance_angstrom": 3.68, "energy_ev": -0.090}
{"distance_angstrom": 4.18, "energy_ev": -0.052}
{"distance_angstrom": 4.68, "energy_ev": -0.032}
{"distance_angstrom": 5.68, "energy_ev": -0.011}
{"distance_angstrom": 6.68, "energy_ev": -0.004}
{"distance_angstrom": 8.68, "energy_ev": -0.001}

## CC/C=C/CO and CCO, H···O

{"distance_angstrom": 1.59, "energy_ev": -0.146}
{"distance_angstrom": 1.79, "energy_ev": -0.309}
{"distance_angstrom": 1.99, "energy_ev": -0.345}
{"distance_angstrom": 2.19, "energy_ev": -0.326}
{"distance_angstrom": 2.39, "energy_ev": -0.286}
{"distance_angstrom": 2.69, "energy_ev": -0.220}
{"distance_angstrom": 2.99, "energy_ev": -0.162}
{"distance_angstrom": 3.49, "energy_ev": -0.095}
{"distance_angstrom": 3.99, "energy_ev": -0.056}
{"distance_angstrom": 4.99, "energy_ev": -0.021}
{"distance_angstrom": 5.99, "energy_ev": -0.009}
{"distance_angstrom": 7.99, "energy_ev": -0.003}